## Reaction enthalpies from bond strengths, computed (isolated molecules, 298.15 K, bond dissociation enthalpies in kJ/mol, ±2 kJ/mol)

N#CCC1CCC(=O)N1 + chlorine (ClCl) → N#CCCl + O=C1CCC(Cl)N1
Broken: C-C in N#CCC1CCC(=O)N1 321.2, Cl-Cl in chlorine (ClCl) 242.0
Formed: C-Cl in N#CCCl 297.3, C-Cl in O=C1CCC(Cl)N1 339.5
ΔH = 563.2 - 636.8 = -73.6 kJ/mol

NC(=O)C1CCC(=O)N1 + hydrogen chloride (Cl) → NC(=O)Cl + O=C1CCCN1
Broken: C-C in NC(=O)C1CCC(=O)N1 338.9, Cl-H in hydrogen chloride (Cl) 431.1
Formed: C-Cl in NC(=O)Cl 353.2, C-H in O=C1CCCN1 389.0
ΔH = 770.0 - 742.2 = 27.8 kJ/mol

Nc1ccc(C2CCC(=O)N2)cc1 + hydrogen ([H][H]) → O=C1CCCN1 + aniline (Nc1ccccc1)
Broken: C-C in Nc1ccc(C2CCC(=O)N2)cc1 411.9, H-H in hydrogen ([H][H]) 435.4
Formed: C-H in O=C1CCCN1 389.0, C-H in aniline (Nc1ccccc1) 475.5
ΔH = 847.3 - 864.5 = -17.2 kJ/mol